## Conformers, computed (isolated molecules, atoms numbered as in the SMILES, hydrogens last, machine-learned potential, ±0.1 kcal/mol)

### CP(C)(=O)c1cccc(S)c1

| conformer | shape | energy above the lowest (kcal/mol) |
| --- | --- | --- |
| 1 | C1-P2-C5-C6 55°; C8-C9-S10-H21 -179° | 0.00 |
| 2 | C1-P2-C5-C6 -128°; C8-C9-S10-H21 -5° | 0.45 |
| 3 | C1-P2-C5-C6 56°; C8-C9-S10-H21 -1° | 0.48 |

### CO[C@H]1N[C@H]1C(C)(C)C

| conformer | shape | energy above the lowest (kcal/mol) |
| --- | --- | --- |
| 1 | C1-O2-C3-N4 82°; N4-C5-C6-C7 22° | 0.00 |
| 2 | C1-O2-C3-N4 -170°; N4-C5-C6-C7 46° | 1.46 |
| 3 | C1-O2-C3-N4 177°; N4-C5-C6-C7 146° | 1.51 |

### CO[C@H]1N[C@@H]1C(C)(C)C

| conformer | shape | energy above the lowest (kcal/mol) |
| --- | --- | --- |
| 1 | C1-O2-C3-N4 -158°; N4-C5-C6-C7 75° | 0.00 |
| 2 | C1-O2-C3-N4 75°; N4-C5-C6-C7 78° | 0.20 |
| 3 | C1-O2-C3-N4 -154°; N4-C5-C6-C7 -46° | 1.98 |

### Cc1ccc([C@H]2CC[C@H]2c2cccs2)cc1

| conformer | shape | energy above the lowest (kcal/mol) |
| --- | --- | --- |
| 1 | C4-C5-C6-C7 -9°; C8-C9-C10-C11 25° | 0.00 |
| 2 | C4-C5-C6-C7 173°; C8-C9-C10-C11 27° | 0.03 |
| 3 | C4-C5-C6-C7 -8°; C8-C9-C10-C11 -154° | 0.07 |
| 4 | C4-C5-C6-C7 151°; C8-C9-C10-C11 -177° | 0.23 |

### CN(C)[C@H]1CCC[C@H](O[C@H]2C[C@@H]3CNO[C@H]3S2)N1

| conformer | shape | energy above the lowest (kcal/mol) |
| --- | --- | --- |
| 1 | C1-N2-C4-C5 73°; C7-C8-O9-C10 177°; C8-O9-C10-C11 179° | 0.00 |
| 2 | C1-N2-C4-C5 -54°; C7-C8-O9-C10 174°; C8-O9-C10-C11 177°; N2 on C4 equatorial; O9 on C8 axial | 0.52 |
| 3 | C1-N2-C4-C5 174°; C7-C8-O9-C10 166°; C8-O9-C10-C11 108°; N2 on C4 axial; O9 on C8 equatorial | 0.76 |
| 4 | C1-N2-C4-C5 164°; C7-C8-O9-C10 169°; C8-O9-C10-C11 177° | 1.01 |
| 5 | C1-N2-C4-C5 -62°; C7-C8-O9-C10 167°; C8-O9-C10-C11 177°; N2 on C4 axial; O9 on C8 equatorial | 1.63 |

### C[C@H]1CC[C@H](C(F)(F)F)[C@H]1F

| conformer | shape | energy above the lowest (kcal/mol) |
| --- | --- | --- |
| 1 | C4-C5-C6-F7 -63° | 0.00 |
| 2 | C4-C5-C6-F7 -56° | 1.65 |